## Tautomers, computed (isolated molecules, 298.15 K, ±0.6 kcal/mol)

tautomer A: tautomer B, ΔH (A to B) (kcal/mol), ΔG (A to B) (kcal/mol)
C#CCC(CCN=O)c1nnn[nH]1: C#CCC(CC=NO)c1nnn[nH]1, -17.0, -16.9
C#CCC(CCN=O)c1nn[nH]n1: C#CCC(CC=NO)c1nnn[nH]1, -17.2, -16.5
C#CCC(CC=NO)c1nn[nH]n1: C#CCC(CC=NO)c1nnn[nH]1, -1.6, -1.6